**Computed bond strengths (gas phase, 298.15 K, some bonds left out, ±0.5 kcal/mol)**

CCc1ccoc1CN

| bond | radicals formed | bond dissociation enthalpy (kcal/mol) |
| --- | --- | --- |
| C-N | [CH2]c1occc1CC + amino radical, [NH2] | 69.5 |
| C-C | methyl radical, [CH3] + [CH2]c1ccoc1CN | 77.9 |
| C-H | CCc1ccoc1[CH]N + hydrogen atom, [H] | 79.0 |
| C-H | C[CH]c1ccoc1CN + hydrogen atom, [H] | 89.6 |
| N-H | CCc1ccoc1C[NH] + hydrogen atom, [H] | 100.9 |
| C-H | [CH2]Cc1ccoc1CN + hydrogen atom, [H] | 101.6 |
| C-C | CCc1[c]occ1 + [CH2]N | 104.7 |
| C-C | ethyl radical, [CH2]C + NCc1[c]cco1 | 109.0 |
| C-H | CCc1c[c]oc1CN + hydrogen atom, [H] | 119.2 |
| C-H | CCc1[c]coc1CN + hydrogen atom, [H] | 119.3 |

CCc1cnc(C)nn1

| bond | radicals formed | bond dissociation enthalpy (kcal/mol) |
| --- | --- | --- |
| C-C | methyl radical, [CH3] + [CH2]c1cnc(C)nn1 | 79.6 |
| C-H | C[CH]c1cnc(C)nn1 + hydrogen atom, [H] | 87.9 |
| C-H | [CH2]c1ncc(CC)nn1 + hydrogen atom, [H] | 92.7 |
| C-C | ethyl radical, [CH2]C + Cc1nc[c]nn1 | 101.3 |
| C-H | [CH2]Cc1cnc(C)nn1 + hydrogen atom, [H] | 101.9 |
| C-H | CCc1[c]nc(C)nn1 + hydrogen atom, [H] | 103.7 |
| C-C | CCc1cn[c]nn1 + methyl radical, [CH3] | 104.6 |

CCc1cnn(CO)c1

| bond | radicals formed | bond dissociation enthalpy (kcal/mol) |
| --- | --- | --- |
| C-C | methyl radical, [CH3] + [CH2]c1cnn(CO)c1 | 78.9 |
| C-H | C[CH]c1cnn(CO)c1 + hydrogen atom, [H] | 88.6 |
| C-O | [CH2]n1cc(CC)cn1 + hydroxyl radical, [OH] | 91.1 |
| C-H | CCc1cnn([CH]O)c1 + hydrogen atom, [H] | 91.7 |
| C-N | CCC1=C[N]N=C1 + [CH2]O | 93.4 |
| C-H | [CH2]Cc1cnn(CO)c1 + hydrogen atom, [H] | 101.6 |
| O-H | CCc1cnn(C[O])c1 + hydrogen atom, [H] | 107.1 |
| C-C | ethyl radical, [CH2]C + OCn1c[c]cn1 | 109.1 |
| C-H | CCc1[c]nn(CO)c1 + hydrogen atom, [H] | 116.9 |
| C-H | CCc1[c]n(CO)nc1 + hydrogen atom, [H] | 119.6 |

CCc1cnncc1C

| bond | radicals formed | bond dissociation enthalpy (kcal/mol) |
| --- | --- | --- |
| C-C | methyl radical, [CH3] + [CH2]c1cnncc1C | 77.7 |
| C-H | C[CH]c1cnncc1C + hydrogen atom, [H] | 87.5 |
| C-H | [CH2]c1cnncc1CC + hydrogen atom, [H] | 90.3 |
| C-H | [CH2]Cc1cnncc1C + hydrogen atom, [H] | 101.5 |
| C-C | ethyl radical, [CH2]C + Cc1[c]cnnc1 | 101.6 |
| C-C | CCc1[c]cnnc1 + methyl radical, [CH3] | 102.7 |
| C-H | CCc1[c]nncc1C + hydrogen atom, [H] | 108.0 |
| C-H | CCc1cnn[c]c1C + hydrogen atom, [H] | 108.3 |

CCc1cnns1

| bond | radicals formed | bond dissociation enthalpy (kcal/mol) |
| --- | --- | --- |
| C-C | methyl radical, [CH3] + [CH2]c1cnns1 | 77.5 |
| C-H | C[CH]c1cnns1 + hydrogen atom, [H] | 85.9 |
| C-H | [CH2]Cc1cnns1 + hydrogen atom, [H] | 102.0 |
| C-C | ethyl radical, [CH2]C + [c]1cnns1 | 108.9 |
| C-H | CCc1[c]nns1 + hydrogen atom, [H] | 116.4 |

CCc1cnon1

| bond | radicals formed | bond dissociation enthalpy (kcal/mol) |
| --- | --- | --- |
| C-C | methyl radical, [CH3] + [CH2]c1cnon1 | 81.0 |
| C-H | [CH2]Cc1cnon1 + hydrogen atom, [H] | 101.9 |
| C-C | ethyl radical, [CH2]C + [c]1cnon1 | 111.5 |
| C-H | CCc1[c]non1 + hydrogen atom, [H] | 118.9 |

CCc1conn1

| bond | radicals formed | bond dissociation enthalpy (kcal/mol) |
| --- | --- | --- |
| C-C | methyl radical, [CH3] + [CH2]c1conn1 | 80.1 |
| C-H | C[CH]c1conn1 + hydrogen atom, [H] | 89.7 |
| C-H | [CH2]Cc1conn1 + hydrogen atom, [H] | 102.4 |
| C-C | ethyl radical, [CH2]C + [c]1conn1 | 113.3 |

CCc1nc(F)nn1C

| bond | radicals formed | bond dissociation enthalpy (kcal/mol) |
| --- | --- | --- |
| C-N | CCC1=NC(F)=N[N]1 + methyl radical, [CH3] | 88.9 |
| C-H | [CH2]n1nc(F)nc1CC + hydrogen atom, [H] | 94.6 |
| C-H | [CH2]Cc1nc(F)nn1C + hydrogen atom, [H] | 101.9 |
| C-C | ethyl radical, [CH2]C + Cn1[c]nc(F)n1 | 111.5 |
| C-F | CCc1n[c]nn1C + fluorine atom, [F] | 132.0 |